**Reaction enthalpies from bond strengths, calculated (gas phase, 298.15 K, bond dissociation enthalpies in kcal/mol, ±0.5 kcal/mol)**

CC(C)(C)CO[SiH2]CCO + hydrogen ([H][H]) → methanol (CO) + C[SiH2]OCC(C)(C)C
Broken: C-C in CC(C)(C)CO[SiH2]CCO 85.9, H-H in hydrogen ([H][H]) 104.1
Formed: C-H in methanol (CO) 96.0, C-H in C[SiH2]OCC(C)(C)C 102.0
ΔH = 190.0 - 198.0 = -8.0 kcal/mol